## Vibrations, computed (gas phase, harmonic)

### CN(C)CC(=O)C[C@H](O)C(F)F, C7H13F2NO2

Frequencies (harmonic, cm-1): 51, 62, 83, 106, 120, 163, 209, 243, 249, 251, 270, 342, 376, 408, 439, 447, 471, 533, 584, 631, 744, 830, 877, 881, 894, 939, 1012, 1044, 1059, 1068, 1111, 1126, 1131, 1164, 1185, 1208, 1233, 1269, 1290, 1302, 1311, 1353, 1383, 1394, 1417, 1423, 1449, 1466, 1475, 1492, 1495, 1506, 1511, 1519, 1548, 1767, 2980, 2984, 2998, 3048, 3065, 3086, 3090, 3104, 3116, 3124, 3134, 3164, 3303
Zero-point energy: 5.648 eV
Entropy at 298.15 K (vibrations below 60 cm^-1 counted as 60): 467.6 J/(mol K)
Rotational constants (GHz): 1.348, 0.677, 0.625

### CN(C)CC(=O)C[C@H](O)C1CCC1, C10H19NO2

Frequencies (harmonic, cm-1): 34, 51, 72, 92, 103, 142, 158, 174, 215, 246, 258, 296, 355, 365, 380, 427, 436, 455, 519, 555, 643, 697, 769, 784, 790, 844, 895, 906, 921, 937, 946, 965, 986, 1027, 1055, 1057, 1068, 1101, 1115, 1125, 1141, 1178, 1205, 1207, 1227, 1234, 1255, 1258, 1266, 1273, 1276, 1288, 1301, 1307, 1321, 1374, 1396, 1419, 1447, 1468, 1475, 1483, 1490, 1490, 1494, 1505, 1508, 1515, 1520, 1522, 1756, 2974, 2977, 2992, 3033, 3044, 3051, 3055, 3061, 3067, 3088, 3095, 3096, 3116, 3117, 3123, 3133, 3134, 3147, 3481
Zero-point energy: 7.770 eV
Entropy at 298.15 K (vibrations below 60 cm^-1 counted as 60): 494.3 J/(mol K)
Rotational constants (GHz): 1.193, 0.516, 0.477

### CN(C)CC(=O)CC(O)O, C6H13NO3

Frequencies (harmonic, cm-1): 53, 76, 105, 122, 168, 216, 248, 260, 318, 348, 375, 402, 418, 442, 507, 531, 606, 701, 830, 884, 893, 914, 956, 993, 1062, 1070, 1080, 1122, 1126, 1159, 1201, 1223, 1237, 1288, 1302, 1308, 1351, 1384, 1390, 1438, 1449, 1464, 1474, 1491, 1496, 1504, 1514, 1518, 1555, 1765, 2978, 2984, 2993, 3048, 3063, 3075, 3088, 3099, 3130, 3132, 3148, 3310, 3830
Zero-point energy: 5.407 eV
Entropy at 298.15 K (vibrations below 60 cm^-1 counted as 60): 431.3 J/(mol K)
Rotational constants (GHz): 1.622, 1.122, 0.891

### CN(C)CC(=O)C[C@H](O)S, C6H13NO2S

Frequencies (harmonic, cm-1): 43, 74, 99, 106, 166, 203, 240, 257, 266, 285, 346, 378, 392, 426, 443, 507, 552, 664, 684, 842, 843, 880, 903, 934, 982, 1037, 1060, 1068, 1116, 1126, 1158, 1206, 1223, 1242, 1280, 1300, 1306, 1315, 1378, 1394, 1449, 1465, 1475, 1492, 1493, 1504, 1510, 1518, 1549, 1762, 2711, 2978, 2984, 2997, 3052, 3084, 3089, 3100, 3102, 3124, 3133, 3151, 3311
Zero-point energy: 5.254 eV
Entropy at 298.15 K (vibrations below 60 cm^-1 counted as 60): 444.8 J/(mol K)
Rotational constants (GHz): 1.450, 0.866, 0.763

### COC(=O)[C@H](O)CC(=O)CCC(C)=O, C9H14O5

Frequencies (harmonic, cm-1): 16, 22, 43, 69, 77, 109, 132, 142, 149, 166, 195, 240, 269, 310, 324, 364, 400, 428, 450, 469, 484, 504, 601, 633, 667, 751, 766, 835, 847, 889, 951, 954, 980, 1017, 1032, 1053, 1066, 1119, 1141, 1186, 1193, 1214, 1224, 1244, 1261, 1274, 1297, 1357, 1370, 1385, 1406, 1420, 1444, 1450, 1457, 1461, 1475, 1486, 1489, 1497, 1508, 1771, 1777, 1795, 3011, 3041, 3044, 3050, 3054, 3069, 3093, 3105, 3106, 3115, 3154, 3164, 3185, 3729
Zero-point energy: 6.201 eV
Entropy at 298.15 K (vibrations below 60 cm^-1 counted as 60): 531.4 J/(mol K)
Rotational constants (GHz): 1.063, 0.411, 0.345

### COC(=O)[C@H](O)CC(=O)CN, C6H11NO4

Frequencies (harmonic, cm-1): 35, 58, 84, 122, 132, 160, 203, 223, 276, 282, 339, 362, 400, 436, 513, 515, 658, 708, 750, 790, 837, 896, 913, 948, 963, 1016, 1053, 1083, 1119, 1167, 1186, 1208, 1218, 1233, 1268, 1288, 1322, 1366, 1403, 1421, 1466, 1481, 1498, 1500, 1507, 1533, 1657, 1760, 1792, 3036, 3061, 3068, 3090, 3104, 3129, 3154, 3184, 3462, 3499, 3596
Zero-point energy: 4.930 eV
Entropy at 298.15 K (vibrations below 60 cm^-1 counted as 60): 450.0 J/(mol K)
Rotational constants (GHz): 1.546, 0.877, 0.758